Computed geometry (isolated molecules, Å, at the energy minimum)

28
C8H17NO2
C 0.71 -1.47 -0.75
C -0.46 1.91 1.88
C 0.83 0.39 -2.17
C -2.51 0.57 1.33
C 0.15 -0.60 0.36
N -0.60 0.51 -0.22
H 2.47 -2.74 -1.91
O 2.10 -3.37 -1.28
H -0.31 2.09 -1.53
H 0.99 -3.25 0.40
O 1.55 -0.70 -1.61
H 0.99 -0.24 0.98
C -1.32 1.33 0.76
H -0.50 -1.20 0.99
H -0.11 -1.88 -1.33
C 0.27 1.28 -1.08
H 0.00 0.00 -2.78
H -3.12 1.23 1.94
H -1.04 2.61 2.47
H 2.39 -2.16 0.38
H -3.12 0.16 0.53
H -0.11 1.12 2.55
H -1.72 2.17 0.18
C 1.58 -2.59 -0.23
H 1.12 1.73 -0.53
H -2.18 -0.26 1.96
H 0.41 2.44 1.50
H 1.52 0.93 -2.80
SMILES: CC(C)N1CCO[C@@H](CO)C1

25
C7H15NO2
H -0.51 2.17 0.78
C -0.47 0.58 -0.94
N 0.05 0.05 0.32
H -1.27 -1.62 0.25
H -2.10 1.92 -1.47
H 1.50 -1.09 1.19
H -3.04 -0.56 1.53
C -0.99 -0.79 0.91
H -0.62 -1.21 1.85
C -2.22 0.06 1.19
C -1.65 1.49 -0.58
H 2.35 -2.26 -0.78
C 1.40 -1.72 -0.86
H -0.82 -0.20 -1.62
H 2.37 0.88 -0.97
H 2.42 1.16 0.77
H 1.34 -1.30 -1.86
C 1.35 -0.63 0.21
H -1.99 0.79 1.97
C 2.46 0.39 -0.00
H 0.29 1.18 -1.43
O -2.67 0.72 0.02
H 3.43 -0.10 0.03
O -1.21 2.54 0.23
H 0.60 -2.44 -0.74
SMILES: CC(C)N1CCO[C@@H](O)C1